Tautomers (computed, isolated molecules, 298.15 K, ±2 kJ/mol)

tautomer A: tautomer B, ΔH (A to B) (kJ/mol), ΔG (A to B) (kJ/mol)
- N=C(CC(F)F)C(F)(F)F: NC(=CC(F)F)C(F)(F)F, 1, 1
- N=C(CC(N)=O)c1ccc(N)cc1: N=C1C=CC(=C(N)CC(=N)O)C=C1, 133, 133
- N=C(CC(N)=O)c1ccc(N)cc1: N=C1C=CC(C(=N)CC(N)=O)C=C1, 121, 120
- N=C(CC(N)=O)c1ccc(N)cc1: N=C1C=CC(=C(N)CC(N)=O)C=C1, 76, 75
- N=C(CC(N)=O)c1ccc(N)cc1: N=C(O)C=C(N)C1C=CC(=N)C=C1, 152, 152
- N=C(CC=O)C(F)F: NC(CC=O)=C(F)F, 32, 32
- N=C(CC=O)C(F)F: N=C(C=CO)C(F)F, -14, -11
- N=C(CC=O)C(F)F: NC(C=CO)=C(F)F, 44, 47
- N=C(CC=O)C(F)F: NC(=CC=O)C(F)F, -12, -12
- N=C(CCCO)C(F)(F)F: NC(=CCCO)C(F)(F)F, -2, -3
- N=C(CCN)C1CO1: NCC=C(N)C1CO1, 15, 13
- N=C(CCN)C1CO1: NCCC(N)=C1CO1, 60, 59
- N=C(CCN)c1ccc(N)cc1: N=C1C=CC(C(=N)CCN)C=C1, 116, 115
- N=C(CCN)c1ccc(N)cc1: N=C1C=CC(C(N)=CCN)C=C1, 129, 125
- N=C(CCN)c1ccc(N)cc1: N=C1C=CC(=C(N)CCN)C=C1, 67, 67
- N=C(CCN)c1ccc(N)cc1: NCC=C(N)c1ccc(N)cc1, 8, 7